Acidities of CC(C)c1cccc(CCC#N)c1 (calculated, gas phase, 298.15 K, ±2 kJ/mol):

{"ion_formed": "CC(C)c1cccc(C[CH-]C#N)c1", "atom": "C", "deprotonation_enthalpy_kj_per_mol": 1548.3}